# Bond dissociation enthalpies (calculated, isolated molecules, 298.15 K, ±2 kJ/mol)

## CCc1scnc1F

bond: radicals formed; bond dissociation enthalpy (kJ/mol)
C-C: [CH3] (methyl radical) + [CH2]c1scnc1F; 316.9
C-C: [CH2]C (ethyl radical) + Fc1[c]scn1; 464.0
C-F: CCc1[c]ncs1 + [F] (fluorine atom); 532.6
C-H: [CH2]Cc1scnc1F + [H] (hydrogen atom); 426.2
C-H: C[CH]c1scnc1F + [H] (hydrogen atom); 354.7
C-H: CCc1s[c]nc1F + [H] (hydrogen atom); 469.6

## C1COC2SCNC2C1

C-H: [CH]1COC2SCNC2C1 + [H] (hydrogen atom); 404.8
C-H: [CH]1CCC2NCSC2O1 + [H] (hydrogen atom); 396.2
C-H: C1CO[C]2SCNC2C1 + [H] (hydrogen atom); 381.2
C-H: [CH]1NC2CCCOC2S1 + [H] (hydrogen atom); 373.2
N-H: C1COC2SC[N]C2C1 + [H] (hydrogen atom); 382.5
C-H: C1COC2SCN[C]2C1 + [H] (hydrogen atom); 395.7
C-H: [CH]1CCOC2SCNC12 + [H] (hydrogen atom); 413.3

## CC(=O)N1CCC(C)C1

C-C: [CH3] (methyl radical) + CC1CCN([C]=O)C1; 366.0
C-N: C[C]=O (acetyl radical) + CC1CC[N]C1; 379.9
C-C: CC(=O)N1C[CH]CC1 + [CH3] (methyl radical); 372.8
C-H: [CH2]C(=O)N1CCC(C)C1 + [H] (hydrogen atom); 412.3
C-H: CC(=O)N1[CH]CC(C)C1 + [H] (hydrogen atom); 380.0
C-H: CC(=O)N1C[CH]C(C)C1 + [H] (hydrogen atom); 416.1
C-H: C[C]1CCN(C(C)=O)C1 + [H] (hydrogen atom); 405.6
C-H: [CH2]C1CCN(C(C)=O)C1 + [H] (hydrogen atom); 425.3
C-H: CC(=O)N1[CH]C(C)CC1 + [H] (hydrogen atom); 380.1

## CN(C)CNCC#N

C-N: [CH3] (methyl radical) + C[N]CNCC#N; 327.2
C-N: C[N]C + [CH2]NCC#N; 317.2
C-N: [CH2]N(C)C + N#CC[NH]; 332.1
C-N: CN(C)C[NH] + [CH2]C#N; 312.8
C-C: [CH2]NCN(C)C + [C]#N; 466.8
C-H: [CH2]N(C)CNCC#N + [H] (hydrogen atom); 386.3
C-H: CN(C)[CH]NCC#N + [H] (hydrogen atom); 386.2
N-H: CN(C)C[N]CC#N + [H] (hydrogen atom); 406.2
C-H: CN(C)CN[CH]C#N + [H] (hydrogen atom); 346.0

## CC(C)c1ccc2cccc(O)c2c1

C-C: [CH3] (methyl radical) + C[CH]c1ccc2cccc(O)c2c1; 318.1
C-C: C[CH]C (isopropyl radical) + Oc1cccc2cc[c]cc12; 423.5
C-O: CC(C)c1ccc2ccc[c]c2c1 + [OH] (hydroxyl radical); 467.9
C-H: [CH2]C(C)c1ccc2cccc(O)c2c1 + [H] (hydrogen atom); 424.8
C-H: C[C](C)c1ccc2cccc(O)c2c1 + [H] (hydrogen atom); 360.1
C-H: CC(C)c1[c]cc2cccc(O)c2c1 + [H] (hydrogen atom); 468.3
C-H: CC(C)c1c[c]c2cccc(O)c2c1 + [H] (hydrogen atom); 472.3
C-H: CC(C)c1ccc2[c]ccc(O)c2c1 + [H] (hydrogen atom); 476.5
C-H: CC(C)c1ccc2c[c]cc(O)c2c1 + [H] (hydrogen atom); 471.8
C-H: CC(C)c1ccc2cc[c]c(O)c2c1 + [H] (hydrogen atom); 474.8
O-H: CC(C)c1ccc2cccc([O])c2c1 + [H] (hydrogen atom); 339.8
C-H: CC(C)c1[c]c2c(O)cccc2cc1 + [H] (hydrogen atom); 467.5

## CSc1nc2ccc(CN)cc2[nH]1

C-S: [CH3] (methyl radical) + NCc1ccc2nc([S])[nH]c2c1; 278.9
C-S: C[S] + NCc1ccc2n[c][nH]c2c1; 385.0
C-C: CSc1nc2cc[c]cc2[nH]1 + [CH2]N; 400.6
C-N: [CH2]c1ccc2nc(SC)[nH]c2c1 + [NH2] (amino radical); 304.8
C-H: [CH2]Sc1nc2ccc(CN)cc2[nH]1 + [H] (hydrogen atom); 400.9
C-H: CSc1nc2[c]cc(CN)cc2[nH]1 + [H] (hydrogen atom); 478.5
C-H: CSc1nc2c[c]c(CN)cc2[nH]1 + [H] (hydrogen atom); 472.4
C-H: CSc1nc2ccc([CH]N)cc2[nH]1 + [H] (hydrogen atom); 337.0
N-H: CSc1nc2ccc(C[NH])cc2[nH]1 + [H] (hydrogen atom); 417.3
C-H: CSc1nc2ccc(CN)[c]c2[nH]1 + [H] (hydrogen atom); 475.6
N-H: CSC1=Nc2ccc(CN)cc2[N]1 + [H] (hydrogen atom); 385.5